Calculated conformers (gas phase, atoms numbered as in the SMILES, hydrogens last, from a machine-learned potential, ±0.4 kJ/mol)

CC(=O)[C@@](N)(O)COC(F)(F)F:

conformer: shape | relative energy (kJ/mol)
1: C1-C2-C4-N5 64°; C2-C4-N5-H16 66°; C2-C4-O6-H18 -4°; C2-C4-C7-O8 -52°; C4-C7-O8-C9 179°; hydrogen bond O6-H···O3 1.96 Å | 0.00
2: C1-C2-C4-N5 57°; C2-C4-N5-H16 -173°; C2-C4-O6-H18 -1°; C2-C4-C7-O8 68°; C4-C7-O8-C9 -178°; hydrogen bond O6-H···O3 1.92 Å | 4.86
3: C1-C2-C4-N5 179°; C2-C4-N5-H16 -120°; C2-C4-O6-H18 -114°; C2-C4-C7-O8 56°; C4-C7-O8-C9 -175°; hydrogen bond N5-H···O3 2.10 Å | 4.92
4: C1-C2-C4-N5 41°; C2-C4-N5-H16 73°; C2-C4-O6-H18 13°; C2-C4-C7-O8 175°; C4-C7-O8-C9 175°; hydrogen bond O6-H···O3 1.98 Å | 5.57
5: C1-C2-C4-N5 -140°; C2-C4-N5-H16 -36°; C2-C4-O6-H18 -88°; C2-C4-C7-O8 -59°; C4-C7-O8-C9 -176° | 9.72

CC(=O)[C@@](N)(O)COc1ccccc1:

1: C1-C2-C4-N5 64°; C2-C4-N5-H18 68°; C2-C4-O6-H20 -3°; C2-C4-C7-O8 -50°; C4-C7-O8-C9 -178°; hydrogen bond O6-H···O3 1.96 Å | 0.00
2: C1-C2-C4-N5 58°; C2-C4-N5-H18 73°; C2-C4-O6-H20 -1°; C2-C4-C7-O8 69°; C4-C7-O8-C9 -178°; hydrogen bond O6-H···O3 1.92 Å | 4.71
3: C1-C2-C4-N5 60°; C2-C4-N5-H18 144°; C2-C4-O6-H20 -4°; C2-C4-C7-O8 73°; C4-C7-O8-C9 178°; hydrogen bond O6-H···O3 1.92 Å | 5.45
4: C1-C2-C4-N5 41°; C2-C4-N5-H18 -168°; C2-C4-O6-H20 15°; C2-C4-C7-O8 174°; C4-C7-O8-C9 177°; hydrogen bond O6-H···O3 1.98 Å | 6.13